# Calculated conformers (gas phase, atoms numbered as in the SMILES, hydrogens last, machine-learned potential, ±0.004 eV)

## N#CN1C[C@H]1S

{"conformer": "1", "shape": "C4-C5-S6-H10 151°", "relative_energy_ev": 0.000}
{"conformer": "2", "shape": "C4-C5-S6-H10 26°", "relative_energy_ev": 0.042}
{"conformer": "3", "shape": "C4-C5-S6-H10 28°", "relative_energy_ev": 0.045}
{"conformer": "4", "shape": "C4-C5-S6-H10 -91°", "relative_energy_ev": 0.060}

## SC1CCCC1 (mercaptocyclopentane)

{"conformer": "1", "shape": "H7-S1-C2-C3 171°", "relative_energy_ev": 0.000}
{"conformer": "2", "shape": "H7-S1-C2-C3 60°", "relative_energy_ev": 0.002}
{"conformer": "3", "shape": "H7-S1-C2-C3 -179°", "relative_energy_ev": 0.003}
{"conformer": "4", "shape": "H7-S1-C2-C3 -59°", "relative_energy_ev": 0.012}

## CSc1nn[nH]c1C(N)=O

{"conformer": "1", "shape": "C1-S2-C3-N4 -52°; N6-C7-C8-N9 177°; C7-C8-N9-H15 -177°", "relative_energy_ev": 0.000}
{"conformer": "2", "shape": "C1-S2-C3-N4 6°; N6-C7-C8-N9 -14°; C7-C8-N9-H15 -33°", "relative_energy_ev": 0.284}